## Conformers of CP(C)[C@H](O)/C=C/B(O)O (calculated, isolated molecules, atoms numbered as in the SMILES, hydrogens last, machine-learned potential, ±0.4 kJ/mol)

conformer	shape	relative energy (kJ/mol)
1	C1-P2-C4-O5 77°; P2-C4-O5-H18 47°; P2-C4-C6-C7 111°; C6-C7-B8-O9 -175°; C7-B8-O9-H21 1°	0.0
2	C1-P2-C4-O5 -179°; P2-C4-O5-H18 -177°; P2-C4-C6-C7 -102°; C6-C7-B8-O9 179°; C7-B8-O9-H21 0°	5.9
3	C1-P2-C4-O5 -65°; P2-C4-O5-H18 -172°; P2-C4-C6-C7 -111°; C6-C7-B8-O9 -179°; C7-B8-O9-H21 -180°	14.8
4	C1-P2-C4-O5 68°; P2-C4-O5-H18 180°; P2-C4-C6-C7 102°; C6-C7-B8-O9 163°; C7-B8-O9-H21 -1°	16.1